A relaxed molecule, computed positions (Å). Atoms in no particular order

atom	x (Å)	y (Å)	z (Å)
H1	0.07	1.21	-2.94
O2	1.45	-2.59	-0.14
H3	-2.50	1.78	-0.66
H4	-1.22	2.65	-1.50
C5	1.62	-1.99	0.89
H6	-2.04	-0.64	0.14
C7	-0.99	-0.56	-0.15
O8	1.90	-0.05	2.25
H9	-1.06	2.24	0.21
C10	-0.08	0.40	-2.24
H11	2.04	-2.47	1.79
C12	-0.79	0.58	-1.13
C13	-0.20	-0.29	1.11
H14	1.70	0.02	0.19
H15	1.17	0.23	2.81
H16	0.36	-0.55	-2.48
C17	-1.42	1.89	-0.76
H18	-0.64	-1.49	-0.59
C19	1.31	-0.51	1.07
O20	-0.69	0.14	2.13

SMILES: C=C(C)CC(=O)[C@@H](O)C=O